Computed geometry and vibrations (isolated molecules, Å, at the energy minimum):

CC(=O)OCC(=O)N(C)C, C6H11NO3

Frequencies (harmonic, cm-1): 42, 69, 74, 95, 106, 121, 140, 205, 249, 320, 333, 386, 432, 499, 565, 592, 621, 682, 830, 864, 978, 1013, 1050, 1070, 1090, 1121, 1131, 1173, 1184, 1274, 1312, 1319, 1381, 1410, 1439, 1455, 1474, 1482, 1483, 1488, 1504, 1511, 1514, 1552, 1747, 1810, 3022, 3028, 3067, 3074, 3094, 3099, 3135, 3145, 3155, 3175, 3182
Zero-point energy: 4.734 eV
Entropy at 298.15 K (vibrations below 60 cm^-1 counted as 60): 451.3 J/(mol K)
Rotational constants (GHz): 2.960, 0.743, 0.693

21
CC(=O)OCC(=O)N(C)C
H -1.61 -0.14 0.06
H 2.25 -2.27 1.96
H -0.06 -2.53 2.50
C 1.95 -1.91 0.98
H -1.30 3.62 -1.97
O -1.01 0.47 -2.15
C 0.52 -0.04 0.41
C -0.88 0.57 0.45
H -0.86 2.70 -3.44
O -0.90 1.76 -0.31
H 2.69 -1.22 0.59
H -0.82 -2.68 0.91
H -1.15 0.86 1.46
C -0.87 1.56 -1.65
H 1.86 -2.76 0.30
H 0.38 3.14 -2.24
O 1.43 0.53 -0.17
C -0.42 -1.97 1.63
C -0.66 2.84 -2.38
H -1.22 -1.32 1.97
N 0.68 -1.21 1.09

CC(=O)OCC(=O)N(C)CC#N, C7H10N2O3

Frequencies (harmonic, cm-1): 26, 43, 63, 67, 89, 94, 120, 144, 240, 263, 317, 321, 342, 378, 411, 470, 560, 590, 603, 629, 696, 833, 861, 912, 951, 1010, 1037, 1052, 1071, 1116, 1156, 1162, 1245, 1271, 1317, 1322, 1374, 1391, 1411, 1454, 1466, 1474, 1481, 1487, 1487, 1504, 1540, 1755, 1814, 2295, 3033, 3069, 3069, 3073, 3102, 3135, 3142, 3146, 3172, 3186
Zero-point energy: 4.702 eV
Entropy at 298.15 K (vibrations below 60 cm^-1 counted as 60): 487.0 J/(mol K)
Rotational constants (GHz): 2.368, 0.445, 0.424

22
CC(=O)OCC(=O)N(C)CC#N
H 3.04 1.36 -0.07
N 3.08 -1.21 -3.13
C -2.33 0.08 1.34
H -4.43 0.30 1.54
C 1.53 0.65 -2.12
H 0.56 0.66 -2.63
H -3.90 -1.00 0.45
H -3.77 -1.23 2.19
C -3.71 -0.50 1.39
O -0.81 -0.27 -1.14
O -1.39 -0.90 1.36
H 2.02 1.62 -2.26
C 2.38 -0.39 -2.71
C 2.47 0.46 0.14
C 0.09 -0.10 -0.35
N 1.30 0.42 -0.71
H 2.18 0.49 1.19
H 0.58 -1.27 1.40
H 0.14 0.43 1.74
C -0.08 -0.44 1.13
O -2.05 1.25 1.28
H 3.12 -0.40 -0.02

CC(=O)OCC(=O)N(C)CC(=O)O, C7H11NO5

Frequencies (harmonic, cm-1): 30, 40, 64, 67, 72, 101, 108, 130, 161, 245, 307, 316, 328, 357, 401, 454, 495, 546, 566, 593, 619, 652, 658, 706, 841, 862, 876, 962, 1011, 1051, 1054, 1071, 1116, 1148, 1162, 1174, 1233, 1274, 1318, 1325, 1341, 1384, 1410, 1428, 1445, 1455, 1471, 1482, 1484, 1488, 1505, 1539, 1752, 1812, 1826, 3038, 3067, 3074, 3077, 3111, 3135, 3142, 3144, 3157, 3183, 3774
Zero-point energy: 5.159 eV
Entropy at 298.15 K (vibrations below 60 cm^-1 counted as 60): 504.8 J/(mol K)
Rotational constants (GHz): 1.781, 0.390, 0.366

24
CC(=O)OCC(=O)N(C)CC(=O)O
N 0.04 0.15 -1.34
H 0.38 2.19 -1.27
O 0.22 1.00 0.75
H -0.84 0.50 4.08
C -0.53 -1.27 0.58
C -1.62 -0.24 3.89
C 0.67 1.33 -1.86
C 2.18 1.22 -1.81
H 0.37 1.50 -2.89
H 1.00 -1.48 -2.29
C 0.01 -1.02 -2.21
C -0.05 0.07 0.02
H -0.32 -0.71 -3.20
O 2.80 0.27 -1.44
H -2.57 0.14 4.25
H -0.70 -1.75 -1.84
C -1.70 -0.47 2.42
O 2.76 2.35 -2.26
H 0.21 -2.04 0.38
H 3.71 2.22 -2.20
O -0.63 -1.18 1.99
O -2.57 -0.09 1.68
H -1.48 -1.55 0.14
H -1.35 -1.15 4.41

CC(=O)OCC(=O)N(C)Cc1ccc(F)cc1, C12H14FNO3

Frequencies (harmonic, cm-1): 26, 42, 48, 67, 74, 83, 93, 107, 140, 152, 196, 259, 308, 324, 347, 353, 395, 417, 424, 446, 490, 504, 539, 569, 599, 636, 656, 698, 719, 769, 830, 839, 854, 858, 867, 950, 971, 990, 1003, 1017, 1033, 1050, 1072, 1113, 1120, 1147, 1157, 1182, 1224, 1244, 1269, 1281, 1307, 1314, 1321, 1334, 1384, 1388, 1412, 1440, 1452, 1475, 1481, 1482, 1488, 1504, 1508, 1536, 1556, 1646, 1659, 1741, 1800, 3034, 3047, 3067, 3076, 3099, 3108, 3136, 3145, 3176, 3176, 3182, 3183, 3217, 3217
Zero-point energy: 6.735 eV
Entropy at 298.15 K (vibrations below 60 cm^-1 counted as 60): 554.6 J/(mol K)
Rotational constants (GHz): 0.789, 0.260, 0.216

31
CC(=O)OCC(=O)N(C)Cc1ccc(F)cc1
H 0.01 -3.51 0.24
H -4.04 3.21 -0.26
C 3.80 -0.23 1.57
H -4.04 2.92 -2.02
C 3.09 -0.91 0.58
C 1.78 -0.56 0.28
O -1.82 1.95 0.01
H 1.55 -2.22 -1.04
C 1.87 1.17 1.97
C -2.57 1.83 -0.92
O -2.29 1.08 -2.01
H 0.15 0.77 0.77
H -0.18 -2.28 1.50
O -2.54 -1.03 -0.46
H 1.06 -0.70 -1.74
C 1.17 0.48 0.98
H 4.82 -0.50 1.82
C 1.03 -1.28 -0.82
C -3.92 2.47 -1.04
F 3.85 1.45 3.20
H -0.93 -0.13 -2.85
N -0.34 -1.59 -0.49
H 3.56 -1.73 0.05
H -1.59 -2.84 0.59
H -4.67 1.69 -0.93
H -0.29 0.91 -1.55
C -1.41 -0.84 -0.86
C -1.13 0.29 -1.87
H 1.41 1.98 2.52
C -0.54 -2.62 0.52
C 3.17 0.79 2.24

CC(=O)OCC(=O)N(C)Cc1ccccc1, C12H15NO3

Frequencies (harmonic, cm-1): 27, 46, 49, 71, 76, 88, 99, 112, 144, 184, 223, 275, 312, 335, 366, 394, 412, 439, 464, 494, 568, 584, 599, 625, 654, 701, 714, 749, 814, 843, 866, 867, 925, 971, 993, 998, 1014, 1016, 1018, 1050, 1051, 1070, 1109, 1112, 1148, 1159, 1174, 1207, 1223, 1245, 1281, 1308, 1314, 1324, 1359, 1388, 1394, 1411, 1440, 1474, 1480, 1482, 1488, 1490, 1504, 1509, 1536, 1536, 1635, 1654, 1742, 1802, 3034, 3045, 3067, 3075, 3096, 3104, 3136, 3145, 3166, 3176, 3178, 3182, 3187, 3198, 3208
Zero-point energy: 6.957 eV
Entropy at 298.15 K (vibrations below 60 cm^-1 counted as 60): 537.3 J/(mol K)
Rotational constants (GHz): 0.919, 0.323, 0.270

31
CC(=O)OCC(=O)N(C)Cc1ccccc1
H -1.60 -4.88 0.80
H 3.05 1.06 -1.53
C -0.59 2.87 2.72
O -1.17 -2.59 -1.48
N 1.20 0.16 -1.20
H -0.55 1.15 -1.73
C 0.06 1.87 0.20
C -0.21 1.00 1.25
H -0.84 3.26 3.70
C 0.72 -1.10 -1.30
H -2.14 -4.84 -0.91
H 3.10 -0.60 -0.90
C -0.79 -1.23 -1.58
O -0.98 -2.38 0.74
C -1.36 -4.56 -0.21
H -0.74 0.81 3.32
H 2.67 0.75 0.18
H 0.89 2.13 -1.75
H -0.17 -0.07 1.10
H -0.36 4.82 1.84
C 0.00 3.25 0.42
C -0.53 1.50 2.51
C 0.37 1.35 -1.19
C -0.32 3.75 1.68
H -0.43 -5.03 -0.53
H -1.01 -0.93 -2.60
H 0.22 3.93 -0.39
O 1.41 -2.10 -1.21
C 2.59 0.36 -0.84
H -1.37 -0.63 -0.88
C -1.15 -3.08 -0.22

CC(=O)OCC(=O)N(C)Cc1ccncc1, C11H14N2O3

Frequencies (harmonic, cm-1): 29, 36, 50, 53, 75, 95, 108, 136, 148, 199, 229, 263, 307, 316, 338, 384, 411, 446, 478, 521, 560, 593, 610, 647, 675, 696, 748, 805, 838, 841, 865, 896, 953, 985, 1008, 1010, 1011, 1028, 1051, 1071, 1092, 1112, 1117, 1147, 1155, 1228, 1235, 1245, 1261, 1277, 1315, 1326, 1355, 1388, 1392, 1412, 1446, 1455, 1474, 1476, 1482, 1486, 1488, 1509, 1532, 1535, 1612, 1648, 1744, 1801, 3030, 3055, 3066, 3078, 3109, 3122, 3136, 3145, 3146, 3168, 3174, 3184, 3186, 3189
Zero-point energy: 6.636 eV
Entropy at 298.15 K (vibrations below 60 cm^-1 counted as 60): 534.2 J/(mol K)
Rotational constants (GHz): 0.992, 0.312, 0.265

30
CC(=O)OCC(=O)N(C)Cc1ccncc1
H -3.01 1.17 -2.72
H -1.38 1.28 1.32
H -2.21 -2.90 -0.17
C -0.55 1.26 -1.51
H -0.46 -1.16 -0.17
O 2.86 0.18 1.69
C 2.55 -1.13 1.62
C -2.79 0.28 -2.14
N -3.52 -1.88 -1.39
H -1.49 2.75 0.34
C -1.59 0.16 -1.46
H 3.51 -3.01 1.85
C -3.71 -0.76 -2.08
H 0.25 0.97 -2.19
C 1.75 1.03 1.50
H 2.10 2.04 1.70
C -2.36 -1.98 -0.73
H 4.50 -1.60 2.35
N 0.06 1.51 -0.22
H -0.23 2.61 1.55
H 0.95 0.77 2.19
H 4.23 -1.92 0.64
H -1.00 2.18 -1.88
O 1.41 -1.53 1.56
O 1.93 0.35 -0.79
C -1.37 -1.00 -0.73
H -4.65 -0.68 -2.61
C -0.80 2.06 0.81
C 3.78 -1.98 1.63
C 1.26 0.92 0.05